## Geometry (calculated, gas phase, Å, at the energy minimum)

23
C7H9F3N2O2
H 2.689 1.082 -1.575
F 0.232 -2.989 1.229
H -1.470 -1.696 2.737
O 0.772 0.300 -1.550
C -1.171 1.268 -0.648
H -1.695 2.213 -0.502
H -0.392 -0.300 2.973
C 0.519 -1.997 2.082
O -0.199 1.525 1.501
H -1.518 -1.092 0.347
F 0.887 -2.553 3.239
N -1.115 -0.504 1.058
N -2.747 -0.407 -1.900
H 0.713 2.245 -0.853
H -0.116 1.958 -2.407
C 2.036 0.436 -2.166
C -0.679 -1.097 2.292
H 1.937 0.851 -3.173
C 0.114 1.532 -1.426
H 2.468 -0.557 -2.227
C -2.050 0.350 -1.372
F 1.565 -1.338 1.590
C -0.780 0.771 0.749

Structure: COC[C@@H](C#N)C(=O)NCC(F)(F)F